Calculated geometry and vibrations of CS(=O)(=O)[C@@H](N)[C@]1(NCc2ccccc2)CCCNC1, C14H23N3O2S (gas phase, Å, at the energy minimum)

43
CS(=O)(=O)[C@@H](N)[C@]1(NCc2ccccc2)CCCNC1 C14H23N3O2S
H -4.180 0.722 0.021
H -0.323 0.539 -3.598
C 0.822 -3.080 4.385
H -4.781 -0.171 -1.419
H 0.479 -1.277 5.500
N -1.780 1.794 0.289
H -0.118 -1.182 -2.040
H 2.031 0.411 1.347
H 2.133 -0.997 0.290
C -1.307 1.154 -0.914
H 0.842 2.476 0.017
C 1.151 2.500 -2.142
H 1.220 -4.689 3.021
H 0.639 -3.732 5.227
H 2.105 1.413 -0.576
O -2.390 -0.321 -2.810
C 1.469 1.503 -3.256
S -2.492 -0.141 -1.384
H -1.374 1.839 -1.757
H 0.202 2.998 -2.357
H -4.173 1.498 -1.594
N 0.611 0.329 -3.269
C 1.103 1.789 -0.791
H -1.640 2.792 0.251
H 1.545 -0.705 -1.747
H 2.499 1.154 -3.127
O -2.323 -1.281 -0.521
C 0.143 0.591 -0.794
H 0.892 0.210 3.569
C 0.967 -0.863 3.454
C 1.500 -0.486 1.026
H -0.402 -0.927 0.444
C -4.073 0.566 -1.045
C 0.732 -1.699 4.538
C 1.149 -3.617 3.146
C 1.298 -1.393 2.207
H 1.639 -3.195 1.097
H -1.261 1.410 1.073
C 0.545 -0.322 -1.973
H 1.416 1.985 -4.232
H 1.910 3.283 -2.115
N 0.190 -0.103 0.498
C 1.386 -2.775 2.063

Harmonic vibrations (cm^-1): 13, 24, 42, 58, 87, 109, 114, 156, 166, 190, 207, 223, 236, 260, 295, 302, 322, 338, 342, 355, 390, 396, 410, 429, 462, 472, 507, 519, 537, 570, 603, 629, 640, 707, 717, 730, 776, 777, 806, 827, 834, 857, 860, 880, 894, 917, 931, 969, 978, 980, 986, 994, 1005, 1006, 1013, 1020, 1049, 1055, 1084, 1104, 1114, 1148, 1153, 1162, 1172, 1177, 1197, 1200, 1205, 1224, 1237, 1243, 1263, 1278, 1327, 1336, 1344, 1347, 1350, 1355, 1363, 1380, 1382, 1387, 1401, 1403, 1450, 1463, 1486, 1488, 1490, 1495, 1502, 1508, 1527, 1527, 1534, 1635, 1643, 1656, 2988, 3011, 3027, 3029, 3035, 3067, 3069, 3071, 3083, 3092, 3102, 3116, 3166, 3170, 3172, 3186, 3196, 3204, 3207, 3470, 3488, 3536, 3604
Zero-point energy: 973.8 kJ/mol
Entropy at 298.15 K (vibrations below 60 cm^-1 counted as 60): 592.2 J/(mol K)
Rotational constants (GHz): 0.471, 0.201, 0.171